## Conformers (calculated, gas phase, atoms numbered as in the SMILES, hydrogens last, from a machine-learned potential, ±0.4 kJ/mol)

### COCCO[C@H]1CC[C@H](CN)C1

conformer: shape | ΔE (kJ/mol)
1: C1-O2-C3-C4 -79°; O2-C3-C4-O5 78°; C3-C4-O5-C6 -174°; C4-O5-C6-C7 81°; C8-C9-C10-N11 62° | 0.00
2: C1-O2-C3-C4 -175°; O2-C3-C4-O5 74°; C3-C4-O5-C6 -175°; C4-O5-C6-C7 72°; C8-C9-C10-N11 178° | 1.16
3: C1-O2-C3-C4 -176°; O2-C3-C4-O5 74°; C3-C4-O5-C6 -176°; C4-O5-C6-C7 73°; C8-C9-C10-N11 174° | 3.33
4: C1-O2-C3-C4 177°; O2-C3-C4-O5 -77°; C3-C4-O5-C6 74°; C4-O5-C6-C7 142°; C8-C9-C10-N11 178° | 3.52

### COCCO[C@H]1CC[C@@H](CN)C1

1: C1-O2-C3-C4 -176°; O2-C3-C4-O5 73°; C3-C4-O5-C6 -161°; C4-O5-C6-C7 78°; C8-C9-C10-N11 -64° | 0.00
2: C1-O2-C3-C4 180°; O2-C3-C4-O5 -180°; C3-C4-O5-C6 -177°; C4-O5-C6-C7 173°; C8-C9-C10-N11 -179° | 3.90
3: C1-O2-C3-C4 -87°; O2-C3-C4-O5 73°; C3-C4-O5-C6 -172°; C4-O5-C6-C7 175°; C8-C9-C10-N11 -65° | 4.84
4: C1-O2-C3-C4 -179°; O2-C3-C4-O5 -179°; C3-C4-O5-C6 178°; C4-O5-C6-C7 70°; C8-C9-C10-N11 62° | 5.07
5: C1-O2-C3-C4 -178°; O2-C3-C4-O5 83°; C3-C4-O5-C6 -70°; C4-O5-C6-C7 180°; C8-C9-C10-N11 -64° | 5.22

### O=C(O[C@H]1CCCCCOC1)[C@H]1CCC[C@H]2CCN[C@H]21

1: O1-C2-O3-C4 -10°; C2-O3-C4-C5 161°; O1-C2-C12-C13 12°; C2 on C12 equatorial; C17 on C16 equatorial; N19 on C20 axial | 0.00
2: O1-C2-O3-C4 -6°; C2-O3-C4-C5 154°; O1-C2-C12-C13 -14°; C2 on C12 equatorial; C17 on C16 equatorial; N19 on C20 axial | 3.67
3: O1-C2-O3-C4 6°; C2-O3-C4-C5 153°; O1-C2-C12-C13 157°; C2 on C12 equatorial; C17 on C16 equatorial; N19 on C20 axial | 6.74
4: O1-C2-O3-C4 -5°; C2-O3-C4-C5 162°; O1-C2-C12-C13 -7°; C2 on C12 equatorial; C17 on C16 equatorial; N19 on C20 axial | 7.49
5: O1-C2-O3-C4 5°; C2-O3-C4-C5 149°; O1-C2-C12-C13 158°; C2 on C12 equatorial; C17 on C16 equatorial; N19 on C20 axial | 10.20

### O=C(O[C@H]1CCCCCOC1)[C@H]1CCC[C@H]2CCN[C@@H]21

1: O1-C2-O3-C4 0°; C2-O3-C4-C5 149°; O1-C2-C12-C13 -109°; C2 on C12 equatorial; C17 on C16 equatorial; N19 on C20 equatorial | 0.00
2: O1-C2-O3-C4 0°; C2-O3-C4-C5 151°; O1-C2-C12-C13 78°; C2 on C12 equatorial; C17 on C16 equatorial; N19 on C20 equatorial | 4.14
3: O1-C2-O3-C4 1°; C2-O3-C4-C5 161°; O1-C2-C12-C13 79°; C2 on C12 equatorial; C17 on C16 equatorial; N19 on C20 equatorial | 4.31
4: O1-C2-O3-C4 0°; C2-O3-C4-C5 83°; O1-C2-C12-C13 -111°; C2 on C12 equatorial; C17 on C16 equatorial; N19 on C20 equatorial | 4.87
5: O1-C2-O3-C4 1°; C2-O3-C4-C5 152°; O1-C2-C12-C13 -106°; C2 on C12 equatorial; C17 on C16 equatorial; N19 on C20 equatorial | 5.94